Distorted molecules, computed positions (Å), relaxed positions (Å), forces (meV/Å, ±9) and work on the way back, half of force times distance (meV). Atoms in the order of the SMILES, hydrogens last

C#CC[C@H](NS)C(=O)O

atom x y z x0 y0 z0 Fx Fy Fz work
C1 0.673 -2.733 0.211 0.673 -2.733 0.211 88 -89 21 0
C2 -0.172 -1.911 -0.035 -0.172 -1.911 -0.035 -401 233 107 0
C3 -1.151 -0.865 -0.326 -1.151 -0.865 -0.326 -2463 -153 2545 0
C4 -0.499 0.525 -0.374 -0.499 0.525 -0.374 -220 49 258 0
N5 0.474 0.575 -1.439 0.474 0.575 -1.439 -13 -97 -10 0
S6 1.050 2.108 -1.874 1.050 2.108 -1.874 -9 25 2 0
C7 0.097 0.866 0.984 0.097 0.866 0.984 -41 -7 56 0
O8 1.267 1.019 1.208 1.267 1.019 1.208 15 -2 -17 0
O9 -0.858 0.977 1.927 -0.858 0.977 1.927 36 38 26 0
H10 1.406 -3.471 0.428 1.406 -3.471 0.428 -1 13 -10 0
H11 -1.612 -1.049 -1.295 -1.612 -1.049 -1.295 -211 -21 184 0
H12 -2.166 -0.874 0.661 -1.932 -0.872 0.433 3198 26 -3133 731
H13 -1.275 1.261 -0.587 -1.275 1.261 -0.587 8 -4 -2 0
H14 1.234 -0.072 -1.269 1.234 -0.072 -1.269 20 -9 -5 0
H15 1.703 2.469 -0.751 1.703 2.469 -0.751 -7 -13 -8 0
H16 -0.405 1.175 2.757 -0.405 1.175 2.757 2 10 -16 0

Sum of the work: 731 meV. Energy above the relaxed shape: 992 meV

F/C=C\C=C\c1ccc(Cl)cc1

atom x y z x0 y0 z0 Fx Fy Fz work
F1 -3.851 -1.805 1.487 -3.851 -1.805 1.487 1372 1250 4106 0
C2 -3.540 -1.801 0.273 -3.800 -1.952 0.153 -16183 -8166 1771 2614
C3 -2.763 -1.507 -0.557 -2.763 -1.507 -0.557 10309 4477 -6710 0
C4 -1.613 -0.835 0.006 -1.613 -0.835 0.006 1695 759 -769 0
C5 -0.585 -0.409 -0.749 -0.585 -0.409 -0.749 -29 22 227 0
C6 0.616 0.278 -0.278 0.616 0.278 -0.278 91 32 -36 0
C7 0.845 0.584 1.069 0.845 0.584 1.069 5 6 -1 0
C8 1.997 1.241 1.469 1.997 1.241 1.469 -14 -3 -11 0
C9 2.943 1.602 0.516 2.943 1.602 0.516 27 10 -18 0
Cl10 4.380 2.428 1.012 4.380 2.428 1.012 5 0 10 0
C11 2.750 1.311 -0.826 2.750 1.311 -0.826 -51 -21 13 0
C12 1.588 0.651 -1.211 1.588 0.651 -1.211 27 25 45 0
H13 -4.668 -2.454 -0.244 -4.668 -2.454 -0.244 3082 1737 1027 0
H14 -2.805 -1.668 -1.626 -2.805 -1.668 -1.626 -383 -157 332 0
H15 -1.611 -0.687 1.078 -1.611 -0.687 1.078 44 27 10 0
H16 -0.632 -0.582 -1.820 -0.632 -0.582 -1.820 -7 -2 15 0
H17 0.117 0.309 1.820 0.117 0.309 1.820 4 3 -1 0
H18 2.167 1.477 2.509 2.167 1.477 2.509 1 -2 2 0
H19 3.493 1.597 -1.554 3.493 1.597 -1.554 13 4 -3 0
H20 1.433 0.423 -2.257 1.433 0.423 -2.257 -7 -4 -9 0

Sum of the work: 2614 meV. Energy above the relaxed shape: 3024 meV

CC(=O)/C=C\C=N\C1CCC1

atom x y z x0 y0 z0 Fx Fy Fz work
C1 4.571 0.087 1.679 4.589 -0.093 1.656 -185 -9592 -4759 916
C2 3.220 0.013 1.085 3.154 0.035 1.216 -4085 6002 5354 552
O3 2.491 0.971 1.662 2.450 0.947 1.602 1366 -3328 -2928 100
C4 2.632 -1.026 0.297 2.680 -1.028 0.291 -1737 3675 1571 -50
C5 1.465 -1.281 -0.239 1.447 -1.143 -0.237 -2352 9682 4608 694
C6 0.276 -0.176 -0.073 0.307 -0.259 -0.021 8205 -2905 2792 320
N7 -0.739 -0.616 -0.493 -0.782 -0.521 -0.640 -9374 966 -2422 425
C8 -1.851 0.461 -0.187 -1.888 0.373 -0.417 -5967 -14083 -9623 1837
C9 -2.714 0.659 -1.448 -2.561 0.949 -1.681 6307 6168 -5216 1985
C10 -4.050 0.798 -1.028 -3.926 0.752 -0.987 8392 4192 10376 637
C11 -3.440 -0.228 -0.003 -3.241 -0.280 -0.064 3056 -919 -7465 556
H12 5.183 -0.132 0.760 5.247 -0.094 0.785 686 822 1272 53
H13 4.723 0.836 2.281 4.847 0.729 2.315 936 4040 2819 -110
H14 4.622 -1.023 2.231 4.735 -1.044 2.171 242 2839 -919 11
H15 3.225 -1.699 0.026 3.417 -1.774 0.022 5656 -5481 -1767 752
H16 1.464 -2.004 -0.846 1.243 -1.969 -0.907 -1172 -5528 -4520 171
H17 0.312 0.512 0.742 0.419 0.590 0.650 980 1125 -17 97
H18 -1.594 1.191 0.256 -1.642 1.171 0.293 3202 9467 6230 -56
H19 -2.078 2.081 -2.115 -2.272 1.949 -1.995 -1231 -1942 960 305
H20 -2.470 0.363 -2.517 -2.433 0.252 -2.507 -117 -787 1815 51
H21 -4.647 0.377 -1.494 -4.760 0.412 -1.596 -10343 -6126 -8027 887
H22 -4.342 1.619 -0.415 -4.227 1.641 -0.437 -278 969 -311 -2
H23 -3.407 -1.251 -0.435 -3.280 -1.281 -0.493 152 733 412 -13
H24 -3.516 -0.238 0.907 -3.525 -0.316 0.985 -2340 10 9764 391

Sum of the work: 10507 meV. Energy above the relaxed shape: 11603 meV

[SiH3][C@H]1O[C@@H]1C1CCC1

atom x y z x0 y0 z0 Fx Fy Fz work
Si1 2.311 0.470 2.456 2.380 0.490 2.455 1701 496 -1055 64
C2 0.860 0.543 1.299 0.897 0.548 1.326 565 1986 2293 46
O3 1.234 1.041 -0.076 1.192 1.043 -0.010 -1011 148 1125 59
C4 0.778 -0.273 0.200 0.810 -0.320 0.140 446 -4500 -4557 250
C5 -0.579 -0.748 -0.437 -0.503 -0.705 -0.462 3085 4557 -971 227
C6 -0.678 -0.591 -2.020 -0.637 -0.616 -2.003 -574 -4585 1380 57
C7 -2.078 -0.150 -1.766 -2.080 -0.108 -1.798 -1515 3469 -884 89
C8 -1.699 0.327 -0.329 -1.695 0.270 -0.349 -1611 -3966 206 108
H9 2.075 -0.254 3.670 2.074 -0.324 3.649 -355 -514 626 12
H10 2.757 1.836 2.835 2.750 1.851 2.887 -205 -106 -32 -1
H11 3.504 -0.158 1.707 3.495 -0.118 1.705 -924 293 457 10
H12 -0.088 0.901 1.683 -0.055 0.912 1.703 -69 378 -140 0
H13 1.634 -0.996 -0.044 1.628 -1.017 -0.037 -1250 682 681 -1
H14 -0.818 -1.689 -0.112 -0.782 -1.700 -0.111 -763 -2260 824 -1
H15 -0.084 0.125 -2.414 0.008 0.172 -2.389 1942 2514 -821 138
H16 -0.474 -1.537 -2.615 -0.489 -1.526 -2.580 -519 1017 648 21
H17 -2.482 0.716 -2.414 -2.433 0.688 -2.450 424 -1585 665 21
H18 -2.788 -0.948 -1.714 -2.794 -0.929 -1.817 -383 -417 -85 2
H19 -1.322 1.297 -0.257 -1.336 1.297 -0.296 462 1465 88 -5
H20 -2.459 0.027 0.436 -2.425 0.091 0.437 553 929 -449 39

Sum of the work: 1132 meV. Energy above the relaxed shape: 1120 meV